# Reaction enthalpies from bond strengths (computed, gas phase, 298.15 K, bond dissociation enthalpies in kJ/mol, ±2 kJ/mol)

CC(=O)N1CCOC(C=O)C1 + hydrogen chloride, Cl -> CC(=O)N1CCOC(C=O)C1Cl + hydrogen, [H][H]: ΔH 54 kJ/mol
  broken: C-H in CC(=O)N1CCOC(C=O)C1 394, Cl-H in hydrogen chloride, Cl 431
  formed: C-Cl in CC(=O)N1CCOC(C=O)C1Cl 336, H-H in hydrogen, [H][H] 435